## Bond strengths of CC(=O)NC=C(C)C(C)(C)C, calculated (isolated molecules, 298.15 K, machine-learned potential, ±2 kJ/mol)

| bond | radicals formed | bond dissociation enthalpy (kJ/mol) |
| --- | --- | --- |
| C-C | C[C](C)C(C)=CNC(C)=O + [CH3] | 304.7 |
| C-N | C[C]=O + CC(=C[NH])C(C)(C)C | 336.0 |
| C-H | [CH2]C(=CNC(C)=O)C(C)(C)C + [H] | 360.1 |
| C-C | [CH3] + CC(=CN[C]=O)C(C)(C)C | 371.6 |
| N-H | CC(=O)[N]C=C(C)C(C)(C)C + [H] | 381.6 |
| C-C | C[C]=CNC(C)=O + C[C](C)C | 397.4 |
| C-H | [CH2]C(=O)NC=C(C)C(C)(C)C + [H] | 409.1 |
| C-C | CC(=O)NC=[C]C(C)(C)C + [CH3] | 411.6 |
| C-H | [CH2]C(C)(C)C(C)=CNC(C)=O + [H] | 426.1 |
| C-H | CC(=O)N[C]=C(C)C(C)(C)C + [H] | 450.7 |
| C-N | CC([NH])=O + [CH]=C(C)C(C)(C)C | 458.7 |